# Bond strengths of NC(=O)CC(=O)NC[N+](=O)[O-], calculated (isolated molecules, 298.15 K, machine-learned potential, ±2 kJ/mol)

bond	radicals formed	bond dissociation enthalpy (kJ/mol)
C-N	[NH2] (amino radical) + O=[C]CC(=O)NC[N+](=O)[O-]	429.7
C-C	N[C]=O + [CH2]C(=O)NC[N+](=O)[O-]	361.0
C-C	[CH2]C(N)=O + O=[C]NC[N+](=O)[O-]	375.7
C-N	NC(=O)C[C]=O + [NH]C[N+](=O)[O-]	415.3
C-N	[NH]C(=O)CC(N)=O + [CH2][N+](=O)[O-]	416.8
N-H	[NH]C(=O)CC(=O)NC[N+](=O)[O-] + [H] (hydrogen atom)	480.0
C-H	NC(=O)[CH]C(=O)NC[N+](=O)[O-] + [H] (hydrogen atom)	391.4
N-H	NC(=O)CC(=O)[N]C[N+](=O)[O-] + [H] (hydrogen atom)	474.9
C-H	NC(=O)CC(=O)N[CH][N+](=O)[O-] + [H] (hydrogen atom)	374.4
C-N	[CH2]NC(=O)CC(N)=O + O=[N+][O-]	231.9